**Interaction energies, computed (isolated molecules, molecules kept rigid in the shapes that they have in contact, zero with the same shapes far apart, ±0.4 kJ/mol)**

ethylene (C=C) and phenol (Oc1ccccc1), C···H:

distance (Å)	energy (kJ/mol)
2.03	-8
2.23	-14
2.43	-16
2.63	-15
2.83	-13
3.13	-10
3.43	-8
3.93	-5
4.43	-3
5.43	-1
6.43	-1
8.43	0

[SiH3]C1C=CC=C1 and N-methylacetamide (CNC(C)=O), C···O:

distance (Å)	energy (kJ/mol)
2.87	-10
3.07	-19
3.27	-22
3.47	-20
3.67	-18
3.97	-14
4.27	-11
4.77	-7
5.27	-4
6.27	-2
7.27	-1
9.27	0

CS(=O)(=O)C=O and hydrogen fluoride (F), O···H:

distance (Å)	energy (kJ/mol)
1.36	-5
1.56	-29
1.76	-34
1.96	-32
2.16	-27
2.46	-20
2.76	-14
3.26	-8
3.76	-4
4.76	-1
5.76	-1
7.76	0

chloroform (ClC(Cl)Cl) and fluorobenzene (Fc1ccccc1), Cl···C:

distance (Å)	energy (kJ/mol)
3.25	-9
3.45	-19
3.65	-21
3.85	-20
4.05	-17
4.35	-13
4.65	-10
5.15	-6
5.65	-4
6.65	-2
7.65	-1
9.65	0

2-hydroxypyridine (Oc1ccccn1) and dimethyl sulfone (CS(C)(=O)=O), H···O:

distance (Å)	energy (kJ/mol)
1.44	-10
1.64	-34
1.84	-40
2.04	-37
2.24	-32
2.54	-23
2.84	-17
3.34	-10
3.84	-6
4.84	-2
5.84	-1
7.84	0

N#CCCP and bromomethane (CBr), C···Br:

distance (Å)	energy (kJ/mol)
3.24	-12
3.44	-19
3.64	-20
3.84	-19
4.04	-17
4.34	-14
4.64	-11
5.14	-7
5.64	-5
6.64	-2
7.64	-1
9.64	0